## Deprotonation enthalpies (calculated, isolated molecules, 298.15 K, machine-learned potential, ±0.02 eV)

### CC(C)(C)c1c[nH]c(O)n1

ion formed	atom	deprotonation enthalpy (eV)
CC(C)(C)c1c[nH]c([O-])n1	O	14.894
CC(C)(C)c1c[n-]c(O)n1	N	15.051

### CC(C)C=CO

ion formed	atom	deprotonation enthalpy (eV)
CC(C)C=C[O-]	O	15.409